## Isomers, computed (isolated molecules, 298.15 K)

### C8H10BrNO2S2 (±0.6 kcal/mol)

isomer: relative enthalpy (kcal/mol)
CSc1cccc(S(=O)(=O)NCBr)c1: 0.0
CSCNS(=O)(=O)c1cccc(Br)c1: 3.7

### C4H6F3NO2 (±0.2 kcal/mol)

OCC/N=C\OC(F)(F)F: 0.0
OCC/N=C/OC(F)(F)F: 0.3

### C6H7NO (±0.18 kcal/mol)

C=CCO/C=C/C#N: 0.0
C=CCO/C=C\C#N: 1.1

### C9H13N3O3 (±0.2 kcal/mol)

C[C@@H](CC=O)[C@@H](N)CC(=O)c1nnco1: 0.0
C[C@@H](CC=O)[C@H](N)CC(=O)c1nnco1: 0.5

### C7H8N2O3 (±0.5 kcal/mol)

COC(=O)c1cc(C(C)=O)n[nH]1: 0.0
COC(=O)C[C@@](O)(C#N)CC#N: 6.0
O=[N+]([O-])c1cc(C2CCC2)on1: 114.9

### C11H10F2O (±0.2 kcal/mol)

FC(F)[C@H]1C=C[C@@H](c2ccco2)C=C1: 0.0
FC(F)[C@H]1C=C[C@H](c2ccco2)C=C1: 0.5

### C14H16 (±0.2 kcal/mol)

C=CC/C=C/c1cccc(C2CC2)c1: 0.0
C=CC/C=C\c1cccc(C2CC2)c1: 1.1

### C11H21NO2 (±0.6 kcal/mol)

CCOC(=O)N1CCC(C(C)C)CC1: 0.0
CC(C)[C@@]1(CCO)CCC[C@H]1C(N)=O: 4.6
COC(=O)[C@@H]1CCN[C@H](C(C)(C)C)C1: 8.3
CO[C@@](C)(CNC(C)=O)C1CCCC1: 14.1
CCO[C@@]1(N)CC[C@H]2COCC[C@@H]2C1: 18.1
COC(=O)[C@@H]1CCCCC[C@H]1N(C)C: 23.8
CC(C)(C)[C@@H]1OCO[C@@H]2CCCN[C@@H]12: 24.6
CCO[C@@H]1CC[C@@H]2C[C@@H](OC)N[C@@H]2C1: 32.0
CO[C@@H]1C[C@@H](C(C)=O)C[C@@H](N(C)C)C1: 34.8
COC[C@@]1(OC)CC[C@H]2NCC[C@H]2C1: 41.6
C1CCO[C@@H](CN[C@@H]2CCOC2)CC1: 43.3
CN(C)[C@@H]1CCO[C@H]1[C@@H](O)C1CCC1: 55.8